Distorted molecules: calculated positions (Å), displacements from the relaxed shape (Å), forces (kcal/mol/Å, ±0.2) and work on the way back, half of force times distance (kcal/mol); atoms in the order of the SMILES, hydrogens last

CC(C)C[C@H](O)c1ccccc1:

atom x y z dx dy dz Fx Fy Fz work
C1 -0.498 1.613 -3.075 0.000 0.000 0.000 -0.6 0.5 0.2 0.0
C2 -1.190 1.010 -1.859 0.000 0.000 0.000 -0.4 -0.6 0.1 0.0
C3 -2.145 -0.099 -2.286 0.000 0.000 0.000 0.2 0.3 0.4 0.0
C4 -0.138 0.508 -0.872 0.000 0.000 0.000 0.6 0.4 -0.2 0.0
C5 -0.692 -0.023 0.440 0.000 0.000 0.000 -1.6 -3.4 -0.9 0.0
O6 -1.450 1.034 1.022 0.000 0.000 0.000 0.8 0.4 0.7 0.0
C7 0.420 -0.489 1.349 0.000 0.000 0.000 -17.8 3.1 -15.2 0.0
C8 1.158 0.431 2.094 0.000 0.000 0.000 -89.0 4.2 -72.7 0.0
C9 2.093 -0.142 2.785 -0.113 -0.144 -0.115 142.9 181.2 145.6 29.5
C10 2.531 -1.350 2.967 0.000 0.000 0.000 1.3 -113.0 -16.0 0.0
C11 1.799 -2.271 2.225 0.000 0.000 0.000 1.5 -23.9 -1.9 0.0
C12 0.747 -1.840 1.424 0.000 0.000 0.000 -0.4 -1.8 -0.7 0.0
H13 -1.225 2.005 -3.787 0.000 0.000 0.000 0.1 -0.1 0.2 0.0
H14 0.166 2.427 -2.787 0.000 0.000 0.000 0.3 0.2 -0.1 0.0
H15 0.099 0.858 -3.589 0.000 0.000 0.000 0.2 -0.4 -0.3 0.0
H16 -1.768 1.792 -1.361 0.000 0.000 0.000 0.1 0.0 -0.1 0.0
H17 -1.593 -0.930 -2.731 0.000 0.000 0.000 -0.1 0.0 0.0 0.0
H18 -2.851 0.269 -3.030 0.000 0.000 0.000 0.0 0.0 -0.1 0.0
H19 -2.723 -0.485 -1.447 0.000 0.000 0.000 0.2 0.1 -0.1 0.0
H20 0.556 1.320 -0.634 0.000 0.000 0.000 -0.1 -0.1 -0.1 0.0
H21 0.451 -0.287 -1.340 0.000 0.000 0.000 0.0 0.0 0.1 0.0
H22 -1.347 -0.877 0.239 0.000 0.000 0.000 -0.5 0.2 -0.5 0.0
H23 -1.742 0.745 1.890 0.000 0.000 0.000 -0.2 -0.1 -0.2 0.0
H24 0.901 1.480 2.043 0.000 0.000 0.000 7.0 -1.9 5.6 0.0
H25 2.771 0.722 3.477 0.000 0.000 0.000 -41.6 -53.1 -42.4 0.0
H26 3.345 -1.681 3.595 0.000 0.000 0.000 -1.2 9.2 0.3 0.0
H27 2.042 -3.324 2.278 0.000 0.000 0.000 -1.9 -1.6 -1.8 0.0
H28 0.172 -2.560 0.855 0.000 0.000 0.000 0.3 0.4 0.3 0.0

Sum of the work: 29.5 kcal/mol. Energy above the relaxed shape: 32.4 kcal/mol

C=C[C@H](C)C[C@@H](O)C=C:

atom x y z dx dy dz Fx Fy Fz work
C1 0.277 -0.060 -2.505 0.000 0.000 0.000 -0.8 0.5 -0.1 0.0
C2 -0.722 0.031 -1.627 0.000 0.000 0.000 0.4 -0.1 -0.2 0.0
C3 -0.802 -0.732 -0.339 0.000 0.000 0.000 2.1 -1.4 0.4 0.0
C4 -2.024 -1.648 -0.345 0.000 0.000 0.000 0.0 -0.1 -0.3 0.0
C5 -0.868 0.212 0.862 0.000 0.000 0.000 62.4 -47.4 8.1 0.0
C6 0.360 1.086 1.036 0.000 0.000 0.000 2.4 -1.5 0.6 0.0
O7 0.063 1.964 2.124 0.000 0.000 0.000 -0.7 -0.1 -0.1 0.0
C8 1.592 0.288 1.335 0.000 0.000 0.000 0.2 0.6 -0.7 0.0
C9 2.699 0.332 0.595 0.000 0.000 0.000 -0.7 0.3 -0.2 0.0
H10 0.272 0.503 -3.427 0.000 0.000 0.000 0.0 0.0 0.2 0.0
H11 1.123 -0.708 -2.319 0.000 0.000 0.000 0.3 -0.3 0.0 0.0
H12 -1.559 0.692 -1.839 0.000 0.000 0.000 0.1 0.2 -0.1 0.0
H13 0.099 -1.347 -0.254 0.000 0.000 0.000 -0.5 0.1 -0.4 0.0
H14 -2.079 -2.227 0.577 0.000 0.000 0.000 0.1 -0.1 0.2 0.0
H15 -2.941 -1.062 -0.427 0.000 0.000 0.000 -0.2 0.0 -0.2 0.0
H16 -1.989 -2.339 -1.187 0.000 0.000 0.000 -0.2 0.2 0.3 0.0
H17 -1.009 -0.367 1.778 0.000 0.000 0.000 1.4 -1.1 0.0 0.0
H18 -1.667 0.817 0.773 0.069 -0.052 0.007 -66.9 50.6 -7.9 3.7
H19 0.528 1.665 0.122 0.000 0.000 0.000 0.0 0.1 -0.1 0.0
H20 0.847 2.488 2.299 0.000 0.000 0.000 0.2 0.1 -0.1 0.0
H21 1.544 -0.339 2.219 0.000 0.000 0.000 0.0 -0.1 0.2 0.0
H22 2.751 0.955 -0.289 0.000 0.000 0.000 0.0 -0.1 0.2 0.0
H23 3.571 -0.254 0.844 0.000 0.000 0.000 0.5 -0.2 0.2 0.0

Sum of the work: 3.7 kcal/mol. Energy above the relaxed shape: 3.4 kcal/mol

C=C/C=C\[C@H]1C[C@H]1c1cccs1:

atom x y z dx dy dz Fx Fy Fz work
C1 -4.094 2.025 -0.219 -0.041 -0.007 -0.012 31.4 5.4 11.3 0.7
C2 -2.860 1.688 0.188 -0.045 -0.005 0.010 38.0 -4.4 4.2 0.8
C3 -2.254 0.349 -0.088 -0.006 -0.026 -0.038 -20.1 7.3 11.4 0.3
C4 -1.025 -0.054 0.327 -0.006 -0.021 0.019 -33.8 11.0 -17.7 0.2
C5 -0.027 0.764 0.998 -0.025 -0.003 -0.007 -10.6 23.0 -0.2 -0.1
C6 0.887 0.079 1.936 -0.017 -0.006 -0.067 8.3 -32.2 68.8 2.3
C7 1.430 0.495 0.660 -0.045 -0.043 -0.036 31.7 64.3 1.9 2.1
C8 1.808 -0.475 -0.314 -0.080 -0.021 0.003 18.7 -7.2 -43.4 0.7
C9 2.316 -1.715 -0.174 0.056 0.044 -0.028 -20.6 -75.4 56.4 3.0
C10 2.587 -2.483 -1.396 0.003 -0.070 -0.029 -57.6 231.6 52.8 9.0
C11 2.510 -1.630 -2.417 0.055 -0.041 0.031 -32.8 47.7 -6.8 2.0
S12 1.811 -0.009 -1.990 -0.119 0.017 -0.004 23.7 -44.0 -7.4 1.8
H13 -4.406 3.022 -0.025 0.040 0.001 0.002 -13.8 11.5 0.3 0.3
H14 -4.694 1.354 -0.779 -0.001 0.032 -0.065 -12.0 -9.7 -6.6 -0.1
H15 -2.181 2.440 0.718 0.025 0.008 0.035 -29.5 -24.0 -17.4 0.8
H16 -2.977 -0.357 -0.572 -0.087 -0.024 -0.011 23.8 11.6 8.7 1.2
H17 -0.723 -1.054 0.089 0.006 -0.005 0.025 3.1 -10.2 -1.1 0.0
H18 -0.259 1.817 1.230 -0.002 0.025 0.002 1.8 -18.5 -5.6 0.2
H19 0.741 -1.011 2.166 -0.012 -0.034 0.030 1.3 27.8 -13.4 0.7
H20 1.234 0.610 2.832 0.054 -0.016 -0.063 -7.1 -3.0 -10.7 -0.2
H21 2.080 1.452 0.659 0.003 0.015 -0.068 -25.0 -38.7 1.4 0.4
H22 2.256 -2.261 0.864 -0.052 -0.031 0.040 9.7 29.0 -46.6 1.6
H23 2.881 -3.353 -1.443 -0.023 0.088 -0.004 66.2 -197.9 -7.9 9.5
H24 2.660 -1.829 -3.429 0.019 -0.013 0.055 5.4 -5.2 -32.5 0.8

Sum of the work: 38.0 kcal/mol. Energy above the relaxed shape: 36.0 kcal/mol